## Computed dissociation curves of N#C/C=C/C[SiH3] and chloroform, ClC(Cl)Cl, N···H (isolated molecules, molecules kept rigid in the shapes that they have in contact, zero with the same shapes far apart, ±0.1 kcal/mol)

| distance (Å) | energy (kcal/mol) |
| --- | --- |
| 1.81 | -2.1 |
| 2.01 | -4.3 |
| 2.21 | -4.7 |
| 2.41 | -4.5 |
| 2.61 | -4.0 |
| 2.91 | -3.1 |
| 3.21 | -2.4 |
| 3.71 | -1.6 |
| 4.21 | -1.1 |
| 5.21 | -0.6 |
| 6.21 | -0.3 |
| 8.21 | -0.2 |